## Bonds broken and formed, computed (isolated molecules, 298.15 K, bond dissociation enthalpies in kJ/mol, ±3 kJ/mol)

CC(C)(C)c1cnc(-c2ccccc2)nc1 + BrBr → Brc1cnc(-c2ccccc2)nc1 + CC(C)(C)Br; broken C-C in CC(C)(C)c1cnc(-c2ccccc2)nc1 423.3, Br-Br in BrBr 192.5; formed C-Br in Brc1cnc(-c2ccccc2)nc1 345.8, C-Br in CC(C)(C)Br 297.3; ΔH 615.8 - 643.1 = -27.3 kJ/mol

CC(C)(C)c1cnc(Br)nc1 + O → CC(C)(C)O + Brc1ncccn1; broken C-C in CC(C)(C)c1cnc(Br)nc1 425.9, O-H in O 496.4; formed C-O in CC(C)(C)O 402.1, C-H in Brc1ncccn1 482.2; ΔH 922.3 - 884.3 = 38.0 kJ/mol